Enthalpies of isomers of C18H34N4O, calculated (gas phase, 298.15 K, ±4 kJ/mol):

isomer: enthalpy above the lowest of these (kJ/mol)
- CC[C@H]1C[C@H](/C=N/O)C[C@@H]2NCC[C@H](N[C@H]3CCCNCC3)[C@H]12: 45
- CC(C)(C)[C@H](CCCC1CCCCCCC1)COc1nnn[nH]1: 0